Conformers (calculated, isolated molecules, atoms numbered as in the SMILES, hydrogens last, ±0.004 eV)

**OB(O)CCc1ccccc1**

| conformer | shape | ΔE (eV) |
| --- | --- | --- |
| 1 | H12-O1-B2-O3 2°; O1-B2-O3-H13 -177°; O1-B2-C4-C5 -152°; B2-C4-C5-C6 -62°; C4-C5-C6-C7 -61° | 0.000 |
| 2 | H12-O1-B2-O3 -175°; O1-B2-O3-H13 1°; O1-B2-C4-C5 -95°; B2-C4-C5-C6 64°; C4-C5-C6-C7 -95° | 0.049 |
| 3 | H12-O1-B2-O3 0°; O1-B2-O3-H13 -180°; O1-B2-C4-C5 5°; B2-C4-C5-C6 180°; C4-C5-C6-C7 85° | 0.053 |
| 4 | H12-O1-B2-O3 178°; O1-B2-O3-H13 179°; O1-B2-C4-C5 -30°; B2-C4-C5-C6 62°; C4-C5-C6-C7 -118° | 0.104 |
| 5 | H12-O1-B2-O3 1°; O1-B2-O3-H13 0°; O1-B2-C4-C5 -169°; B2-C4-C5-C6 -179°; C4-C5-C6-C7 -77° | 0.180 |

**OCCBr**

| conformer | shape | ΔE (eV) |
| --- | --- | --- |
| 1 | H5-O1-C2-C3 60°; O1-C2-C3-Br4 -64° | 0.000 |
| 2 | H5-O1-C2-C3 -75°; O1-C2-C3-Br4 -178° | 0.069 |
| 3 | H5-O1-C2-C3 179°; O1-C2-C3-Br4 -180° | 0.076 |
| 4 | H5-O1-C2-C3 168°; O1-C2-C3-Br4 -69° | 0.109 |
| 5 | H5-O1-C2-C3 63°; O1-C2-C3-Br4 63° | 0.123 |

9
OCCBr conformer 1, 0.000 eV
O -0.567 1.008 1.112
C 0.187 -0.111 0.707
C 0.397 -0.163 -0.788
Br -1.313 -0.383 -1.697
H -1.425 0.951 0.682
H -0.265 -1.045 1.050
H 1.162 -0.007 1.183
H 0.816 0.763 -1.167
H 1.007 -1.012 -1.081

9
OCCBr conformer 2, 0.069 eV
O -1.109 0.236 1.222
C -0.467 0.483 -0.017
C 0.775 -0.373 -0.147
Br 1.668 0.021 -1.825
H -1.559 -0.609 1.170
H -1.136 0.306 -0.862
H -0.193 1.535 -0.020
H 0.539 -1.433 -0.168
H 1.484 -0.166 0.647

9
OCCBr conformer 3, 0.076 eV
O -1.516 -0.142 0.430
C -0.229 -0.514 -0.036
C 0.598 0.748 -0.021
Br 2.388 0.354 -0.649
H -2.081 -0.915 0.417
H 0.230 -1.263 0.613
H -0.271 -0.914 -1.051
H 0.695 1.147 0.983
H 0.187 1.500 -0.685

9
OCCBr conformer 4, 0.109 eV
O -1.428 0.225 0.437
C -0.038 0.028 0.600
C 0.618 0.130 -0.750
Br 0.158 -1.373 -1.889
H -1.871 -0.016 1.250
H 0.180 -0.944 1.047
H 0.393 0.808 1.238
H 0.289 1.021 -1.274
H 1.699 0.122 -0.660

**OCCC[C@H]1CO1**

| conformer | shape | ΔE (eV) |
| --- | --- | --- |
| 1 | H8-O1-C2-C3 -79°; O1-C2-C3-C4 52°; C2-C3-C4-C5 52°; C3-C4-C5-C6 -148°; hydrogen bond O1-H···O7 2.09 Å | 0.000 |
| 2 | H8-O1-C2-C3 -180°; O1-C2-C3-C4 62°; C2-C3-C4-C5 178°; C3-C4-C5-C6 -142° | 0.092 |
| 3 | H8-O1-C2-C3 -160°; O1-C2-C3-C4 65°; C2-C3-C4-C5 69°; C3-C4-C5-C6 -148° | 0.104 |
| 4 | H8-O1-C2-C3 -176°; O1-C2-C3-C4 -57°; C2-C3-C4-C5 -61°; C3-C4-C5-C6 -136° | 0.105 |
| 5 | H8-O1-C2-C3 68°; O1-C2-C3-C4 60°; C2-C3-C4-C5 -179°; C3-C4-C5-C6 -143° | 0.107 |

17
OCCC[C@H]1CO1 conformer 1, 0.000 eV
O -0.705 1.240 1.701
C -0.825 1.622 0.343
C 0.459 1.395 -0.447
C 1.008 -0.024 -0.311
C -0.012 -1.080 -0.617
C -0.001 -2.374 0.058
O -0.946 -1.368 0.442
H -0.800 0.282 1.721
H -1.073 2.682 0.336
H -1.655 1.087 -0.127
H 0.260 1.619 -1.498
H 1.220 2.099 -0.106
H 1.366 -0.183 0.707
H 1.862 -0.154 -0.979
H -0.488 -1.028 -1.591
H -0.439 -3.238 -0.424
H 0.771 -2.575 0.791

17
OCCC[C@H]1CO1 conformer 2, 0.092 eV
O 1.223 -1.555 1.934
C -0.143 -1.159 1.870
C -0.223 0.105 1.047
C 0.250 -0.099 -0.387
C 0.120 1.157 -1.191
C -0.296 1.145 -2.590
O -1.215 1.525 -1.561
H 1.284 -2.360 2.449
H -0.535 -0.978 2.874
H -0.746 -1.945 1.404
H -1.257 0.456 1.040
H 0.381 0.876 1.530
H -0.342 -0.884 -0.864
H 1.291 -0.424 -0.387
H 0.715 2.000 -0.853
H 0.004 1.947 -3.252
H -0.511 0.194 -3.063

17
OCCC[C@H]1CO1 conformer 3, 0.104 eV
O 1.680 -0.037 -1.717
C 0.262 -0.129 -1.805
C -0.193 -1.181 -0.816
C 0.077 -0.792 0.635
C -0.777 0.348 1.102
C -0.305 1.313 2.092
O -0.373 1.668 0.708
H 1.952 0.806 -2.079
H -0.196 0.833 -1.572
H -0.034 -0.420 -2.817
H -1.260 -1.363 -0.962
H 0.326 -2.113 -1.046
H -0.118 -1.648 1.285
H 1.126 -0.520 0.750
H -1.851 0.198 1.029
H 0.699 1.210 2.483
H -1.015 1.826 2.729

17
OCCC[C@H]1CO1 conformer 4, 0.105 eV
O -0.479 1.982 1.455
C -0.517 0.587 1.739
C 0.706 -0.050 1.117
C 0.819 0.178 -0.389
C -0.336 -0.404 -1.148
C -0.142 -1.166 -2.379
O -0.421 -1.836 -1.146
H -1.215 2.404 1.900
H -1.430 0.140 1.336
H -0.508 0.414 2.818
H 1.594 0.352 1.606
H 0.676 -1.122 1.316
H 1.739 -0.284 -0.749
H 0.877 1.247 -0.597
H -1.298 0.080 -1.013
H -0.933 -1.218 -3.116
H 0.866 -1.305 -2.752

**OCCCCB(O)O**

| conformer | shape | ΔE (eV) |
| --- | --- | --- |
| 1 | H9-O1-C2-C3 -172°; O1-C2-C3-C4 66°; C2-C3-C4-C5 -138°; C3-C4-C5-B6 69°; C4-C5-B6-O7 0°; hydrogen bond O7-H···O1 1.90 Å | 0.000 |
| 2 | H9-O1-C2-C3 -176°; O1-C2-C3-C4 65°; C2-C3-C4-C5 -138°; C3-C4-C5-B6 69°; C4-C5-B6-O7 0°; hydrogen bond O7-H···O1 1.92 Å | 0.102 |
| 3 | H9-O1-C2-C3 66°; O1-C2-C3-C4 -65°; C2-C3-C4-C5 -179°; C3-C4-C5-B6 -180°; C4-C5-B6-O7 179° | 0.122 |

19
OCCCCB(O)O conformer 1, 0.000 eV
O -1.168 -0.476 1.785
C 0.220 -0.654 2.079
C 0.952 -0.599 0.758
C 0.871 0.786 0.099
C 0.619 0.720 -1.406
B -0.810 0.198 -1.837
O -1.804 -0.180 -0.989
O -1.075 0.146 -3.178
H -1.662 -0.375 2.599
H 0.374 -1.614 2.574
H 0.568 0.143 2.743
H 1.991 -0.892 0.914
H 0.511 -1.357 0.107
H 0.065 1.355 0.567
H 1.790 1.335 0.307
H 1.380 0.100 -1.890
H 0.742 1.711 -1.851
H -1.594 -0.182 -0.047
H -1.969 -0.166 -3.336

19
OCCCCB(O)O conformer 2, 0.102 eV
O 1.048 1.950 -0.383
C -0.047 2.154 0.512
C -0.862 0.881 0.492
C -0.087 -0.321 1.051
C -0.294 -1.595 0.233
B 0.352 -1.597 -1.219
O 1.054 -0.575 -1.760
O 0.241 -2.702 -2.022
H 1.633 2.707 -0.361
H -0.645 3.006 0.182
H 0.325 2.357 1.520
H -1.784 1.040 1.053
H -1.154 0.695 -0.544
H 0.978 -0.082 1.066
H -0.377 -0.484 2.090
H -1.366 -1.807 0.148
H 0.122 -2.450 0.776
H 1.111 0.231 -1.233
H -0.249 -3.409 -1.603

19
OCCCCB(O)O conformer 3, 0.122 eV
O -0.877 -0.518 -3.045
C 0.123 0.421 -2.674
C 0.800 0.077 -1.360
C -0.142 0.128 -0.166
C 0.552 -0.203 1.153
B -0.374 -0.166 2.425
O 0.076 -0.454 3.687
O -1.686 0.168 2.294
H -1.587 -0.466 -2.403
H 0.846 0.408 -3.487
H -0.301 1.430 -2.622
H 1.623 0.781 -1.202
H 1.240 -0.920 -1.441
H -0.967 -0.573 -0.310
H -0.595 1.121 -0.099
H 1.390 0.486 1.310
H 1.013 -1.195 1.082
H 1.005 -0.680 3.715
H -2.140 0.157 3.140

**OCCCCCl**

| conformer | shape | ΔE (eV) |
| --- | --- | --- |
| 1 | H7-O1-C2-C3 177°; O1-C2-C3-C4 55°; C2-C3-C4-C5 53°; C3-C4-C5-Cl6 59° | 0.000 |
| 2 | H7-O1-C2-C3 -180°; O1-C2-C3-C4 -62°; C2-C3-C4-C5 179°; C3-C4-C5-Cl6 66° | 0.004 |
| 3 | H7-O1-C2-C3 -50°; O1-C2-C3-C4 -66°; C2-C3-C4-C5 63°; C3-C4-C5-Cl6 58° | 0.019 |
| 4 | H7-O1-C2-C3 69°; O1-C2-C3-C4 61°; C2-C3-C4-C5 -176°; C3-C4-C5-Cl6 -65° | 0.021 |
| 5 | H7-O1-C2-C3 178°; O1-C2-C3-C4 -63°; C2-C3-C4-C5 179°; C3-C4-C5-Cl6 179° | 0.031 |

15
OCCCCCl conformer 1, 0.000 eV
O -0.015 1.929 -0.632
C -0.691 1.207 0.393
C -1.046 -0.159 -0.152
C 0.152 -0.922 -0.710
C 1.322 -1.039 0.242
Cl 0.866 -1.864 1.768
H 0.174 2.811 -0.308
H -0.054 1.109 1.276
H -1.603 1.729 0.695
H -1.511 -0.734 0.649
H -1.786 -0.043 -0.944
H -0.166 -1.920 -1.012
H 0.523 -0.410 -1.599
H 2.125 -1.628 -0.190
H 1.711 -0.065 0.524

15
OCCCCCl conformer 2, 0.004 eV
O -0.387 -2.286 0.306
C -1.050 -1.137 0.823
C -0.703 0.038 -0.061
C 0.787 0.342 -0.063
C 1.161 1.502 -0.958
Cl 0.476 3.048 -0.361
H -0.606 -3.038 0.857
H -2.132 -1.291 0.831
H -0.726 -0.938 1.850
H -1.034 -0.182 -1.079
H -1.260 0.911 0.282
H 1.127 0.550 0.953
H 1.333 -0.536 -0.413
H 2.236 1.647 -0.999
H 0.778 1.370 -1.967

15
OCCCCCl conformer 3, 0.019 eV
O -0.078 -1.119 1.621
C -1.179 -0.676 0.839
C -0.805 -0.298 -0.584
C 0.096 0.924 -0.720
C 1.475 0.802 -0.100
Cl 2.389 -0.574 -0.800
H 0.390 -1.792 1.122
H -1.959 -1.443 0.815
H -1.583 0.187 1.367
H -0.334 -1.156 -1.071
H -1.731 -0.106 -1.130
H 0.210 1.165 -1.778
H -0.388 1.785 -0.248
H 2.071 1.687 -0.300
H 1.426 0.616 0.966

15
OCCCCCl conformer 4, 0.021 eV
O 0.144 0.387 2.408
C 0.976 -0.306 1.486
C 0.271 -0.617 0.179
C -0.173 0.643 -0.547
C -0.973 0.373 -1.801
Cl 0.008 -0.460 -3.049
H -0.542 -0.216 2.700
H 1.822 0.357 1.305
H 1.365 -1.223 1.936
H 0.944 -1.196 -0.456
H -0.597 -1.253 0.381
H -0.795 1.243 0.120
H 0.699 1.249 -0.802
H -1.824 -0.274 -1.602
H -1.323 1.293 -2.259

**OCCCCc1cccs1**

| conformer | shape | ΔE (eV) |
| --- | --- | --- |
| 1 | H11-O1-C2-C3 -58°; O1-C2-C3-C4 -61°; C2-C3-C4-C5 174°; C3-C4-C5-C6 -62°; C4-C5-C6-C7 121° | 0.000 |
| 2 | H11-O1-C2-C3 63°; O1-C2-C3-C4 55°; C2-C3-C4-C5 59°; C3-C4-C5-C6 56°; C4-C5-C6-C7 -119° | 0.003 |
| 3 | H11-O1-C2-C3 -48°; O1-C2-C3-C4 -69°; C2-C3-C4-C5 66°; C3-C4-C5-C6 56°; C4-C5-C6-C7 -124° | 0.004 |
| 4 | H11-O1-C2-C3 82°; O1-C2-C3-C4 -60°; C2-C3-C4-C5 -66°; C3-C4-C5-C6 77°; C4-C5-C6-C7 -128° | 0.011 |
| 5 | H11-O1-C2-C3 -180°; O1-C2-C3-C4 61°; C2-C3-C4-C5 -180°; C3-C4-C5-C6 -64°; C4-C5-C6-C7 -70° | 0.019 |